## Bond dissociation enthalpies (calculated, isolated molecules, 298.15 K, some bonds left out, ±0.02 eV)

### O=C(O)c1oc(C2CC2)cc1Cc1ccccc1

bond: radicals formed | bond dissociation enthalpy (eV)
C-C: O=C(O)c1o[c]cc1Cc1ccccc1 + [CH]1CC1 | 5.323
C-H: O=C(O)c1oc(C2CC2)[c]c1Cc1ccccc1 + hydrogen atom ([H]) | 5.219
C-C: O=[C]O + [c]1oc(C2CC2)cc1Cc1ccccc1 | 5.017
C-H: O=C(O)c1oc(C2CC2)cc1Cc1[c]cccc1 + hydrogen atom ([H]) | 4.909
C-H: O=C(O)c1oc(C2CC2)cc1Cc1cc[c]cc1 + hydrogen atom ([H]) | 4.889
C-H: O=C(O)c1oc(C2CC2)cc1Cc1c[c]ccc1 + hydrogen atom ([H]) | 4.874
O-H: [O]C(=O)c1oc(C2CC2)cc1Cc1ccccc1 + hydrogen atom ([H]) | 4.763
C-H: O=C(O)c1oc(C2[CH]C2)cc1Cc1ccccc1 + hydrogen atom ([H]) | 4.722
C-O: O=[C]c1oc(C2CC2)cc1Cc1ccccc1 + hydroxyl radical ([OH]) | 4.691
C-C: O=C(O)c1[c]cc(C2CC2)o1 + benzyl radical ([CH2]c1ccccc1) | 4.327
C-H: O=C(O)c1oc([C]2CC2)cc1Cc1ccccc1 + hydrogen atom ([H]) | 4.171
C-C: [CH2]c1cc(C2CC2)oc1C(=O)O + phenyl radical ([c]1ccccc1) | 3.919
C-H: O=C(O)c1oc(C2CC2)cc1[CH]c1ccccc1 + hydrogen atom ([H]) | 3.588

### O=CCOC[SiH3]

Si-H: O=CCOC[SiH2] + hydrogen atom ([H]) | 4.025
C-H: O=CCO[CH][SiH3] + hydrogen atom ([H]) | 3.939
C-H: O=[C]COC[SiH3] + hydrogen atom ([H]) | 3.846
C-H: O=C[CH]OC[SiH3] + hydrogen atom ([H]) | 3.610
C-Si: [CH2]OCC=O + [SiH3] | 3.423
C-O: [O]CC=O + [CH2][SiH3] | 3.421
C-C: formyl radical ([CH]=O) + [CH2]OC[SiH3] | 3.402
C-O: [CH2]C=O + [O]C[SiH3] | 3.003

### CC(C)(C)CCCCN

C-H: [CH2]C(C)(C)CCCCN + hydrogen atom ([H]) | 4.438
N-H: CC(C)(C)CCCC[NH] + hydrogen atom ([H]) | 4.306
C-H: CC(C)(C)[CH]CCCN + hydrogen atom ([H]) | 4.302
C-H: CC(C)(C)CC[CH]CN + hydrogen atom ([H]) | 4.300
C-H: CC(C)(C)C[CH]CCN + hydrogen atom ([H]) | 4.253
C-H: CC(C)(C)CCC[CH]N + hydrogen atom ([H]) | 3.987
C-C: [CH2]C(C)(C)C + [CH2]CCN | 3.831
C-C: [CH2]CC(C)(C)C + [CH2]CN | 3.824
C-C: methyl radical ([CH3]) + C[C](C)CCCCN | 3.766
C-C: tert-butyl radical (C[C](C)C) + [CH2]CCCN | 3.714
C-N: [CH2]CCCC(C)(C)C + amino radical ([NH2]) | 3.691
C-C: [CH2]CCC(C)(C)C + [CH2]N | 3.542

### NC1(C(F)(F)F)CCC1

C-F: NC1([C](F)F)CCC1 + fluorine atom ([F]) | 5.539
N-H: [NH]C1(C(F)(F)F)CCC1 + hydrogen atom ([H]) | 4.448
C-H: NC1(C(F)(F)F)[CH]CC1 + hydrogen atom ([H]) | 4.429
C-H: NC1(C(F)(F)F)C[CH]C1 + hydrogen atom ([H]) | 4.363
C-C: N[C]1CCC1 + F[C](F)F | 4.174
C-N: amino radical ([NH2]) + FC(F)(F)[C]1CCC1 | 3.936

### C=C(C)CC(=O)C=CN(C)C

C-H: C=C(C)CC(=O)[C]=CN(C)C + hydrogen atom ([H]) | 4.896
C-H: [CH]=C(C)CC(=O)C=CN(C)C + hydrogen atom ([H]) | 4.856
C-H: C=C(C)CC(=O)C=[C]N(C)C + hydrogen atom ([H]) | 4.595
C-C: C=C(C)C[C]=O + [CH]=CN(C)C | 4.444
C-N: [CH]=CC(=O)CC(=C)C + C[N]C | 4.398
C-C: C=[C]CC(=O)C=CN(C)C + methyl radical ([CH3]) | 4.323
C-C: C=[C]C + [CH2]C(=O)C=CN(C)C | 4.037
C-H: [CH2]N(C)C=CC(=O)CC(=C)C + hydrogen atom ([H]) | 3.936
C-H: [CH2]C(=C)CC(=O)C=CN(C)C + hydrogen atom ([H]) | 3.862
C-H: C=C(C)[CH]C(=O)C=CN(C)C + hydrogen atom ([H]) | 3.605
C-N: C=C(C)CC(=O)C=C[N]C + methyl radical ([CH3]) | 3.098
C-C: [CH2]C(=C)C + CN(C)C=C[C]=O | 2.997

### C=CC(=C)C=CCF

C-H: [CH]=C(C=C)C=CCF + hydrogen atom ([H]) | 4.891
C-H: [CH]=CC(=C)C=CCF + hydrogen atom ([H]) | 4.823
C-H: C=CC(=C)C=[C]CF + hydrogen atom ([H]) | 4.786
C-C: C=[C]C=C + [CH]=CCF | 4.521
C-C: vinyl radical ([CH]=C) + C=[C]C=CCF | 4.476
C-C: [CH]=CC(=C)C=C + [CH2]F | 4.464
C-H: C=CC(=C)[C]=CCF + hydrogen atom ([H]) | 4.414
C-H: C=[C]C(=C)C=CCF + hydrogen atom ([H]) | 4.375
C-F: [CH2]C=CC(=C)C=C + fluorine atom ([F]) | 4.016
C-H: C=CC(=C)C=C[CH]F + hydrogen atom ([H]) | 3.472

### NC(=O)c1ccc(C=O)s1

C-H: NC(=O)c1[c]cc(C=O)s1 + hydrogen atom ([H]) | 4.993
N-H: [NH]C(=O)c1ccc(C=O)s1 + hydrogen atom ([H]) | 4.829
C-C: N[C]=O + O=Cc1cc[c]s1 | 4.531
C-C: NC(=O)c1cc[c]s1 + formyl radical ([CH]=O) | 4.491
C-N: amino radical ([NH2]) + O=[C]c1ccc(C=O)s1 | 4.266
C-H: NC(=O)c1ccc([C]=O)s1 + hydrogen atom ([H]) | 3.928

### CC(=O)Nc1cnc(C(C)C)cn1

C-N: CC([NH])=O + CC(C)c1cn[c]cn1 | 4.766
C-H: CC(=O)Nc1[c]nc(C(C)C)cn1 + hydrogen atom ([H]) | 4.704
C-H: CC(=O)Nc1cnc(C(C)C)[c]n1 + hydrogen atom ([H]) | 4.671
N-H: CC(=O)[N]c1cnc(C(C)C)cn1 + hydrogen atom ([H]) | 4.465
C-H: [CH2]C(C)c1cnc(NC(C)=O)cn1 + hydrogen atom ([H]) | 4.443
C-C: CC(=O)Nc1cn[c]cn1 + isopropyl radical (C[CH]C) | 4.317
C-H: [CH2]C(=O)Nc1cnc(C(C)C)cn1 + hydrogen atom ([H]) | 4.246
C-C: methyl radical ([CH3]) + CC(C)c1cnc(N[C]=O)cn1 | 3.859
C-H: C[C](C)c1cnc(NC(C)=O)cn1 + hydrogen atom ([H]) | 3.730
C-N: acetyl radical (C[C]=O) + CC(C)c1cnc([NH])cn1 | 3.707
C-C: C[CH]c1cnc(NC(C)=O)cn1 + methyl radical ([CH3]) | 3.311